Reaction enthalpies from bond strengths (calculated, gas phase, 298.15 K, bond dissociation enthalpies in kcal/mol, ±0.5 kcal/mol):

CSCC(=O)N(C)CS(C)=O + S → CSCS + CN(C=O)CS(C)=O: ΔH 8.5 kcal/mol
  broken: C-C in CSCC(=O)N(C)CS(C)=O 80.0, S-H in S 90.9
  formed: C-S in CSCS 67.0, C-H in CN(C=O)CS(C)=O 95.4